# Reaction enthalpies from bond strengths (calculated, gas phase, 298.15 K, bond dissociation enthalpies in kcal/mol, machine-learned potential, ±0.5 kcal/mol)

CC(=O)CN=CCC=O + hydrogen peroxide (OO) → CC(=O)CN=CO + O=CCO; broken C-C in CC(=O)CN=CCC=O 83.0, O-O in hydrogen peroxide (OO) 50.1; formed C-O in CC(=O)CN=CO 107.4, C-O in O=CCO 88.3; ΔH 133.1 - 195.7 = -62.6 kcal/mol

CC(=O)CN=CCCl + ammonia (N) → NCN=CCCl + acetaldehyde (CC=O); broken C-C in CC(=O)CN=CCCl 70.4, N-H in ammonia (N) 107.2; formed C-N in NCN=CCCl 76.5, C-H in acetaldehyde (CC=O) 89.1; ΔH 177.6 - 165.6 = 12.0 kcal/mol

CC(=O)CN=CCF + chlorine (ClCl) → hydrogen chloride (Cl) + CC(=O)C(Cl)N=CCF; broken H-C in CC(=O)CN=CCF 81.7, Cl-Cl in chlorine (ClCl) 57.8; formed H-Cl in hydrogen chloride (Cl) 103.0, C-Cl in CC(=O)C(Cl)N=CCF 66.3; ΔH 139.5 - 169.3 = -29.8 kcal/mol

CC(=O)CN=CCS + hydrogen peroxide (OO) → water (O) + CC(=O)CN=C(O)CS; broken H-C in CC(=O)CN=CCS 98.9, O-O in hydrogen peroxide (OO) 50.1; formed H-O in water (O) 118.6, C-O in CC(=O)CN=C(O)CS 108.5; ΔH 149.0 - 227.1 = -78.1 kcal/mol